# Bond strengths, computed (gas phase, 298.15 K, some bonds left out, from a machine-learned potential, ±0.6 kcal/mol)

## COc1ccc(C#N)cn1

| bond | radicals formed | bond dissociation enthalpy (kcal/mol) |
| --- | --- | --- |
| C-C | COc1cc[c]cn1 + [C]#N | 135.3 |
| C-H | COc1[c]cc(C#N)cn1 + [H] | 115.3 |
| C-H | COc1c[c]c(C#N)cn1 + [H] | 114.2 |
| C-H | COc1ccc(C#N)[c]n1 + [H] | 109.2 |
| C-O | C[O] + N#Cc1cc[c]nc1 | 106.4 |
| C-H | [CH2]Oc1ccc(C#N)cn1 + [H] | 99.0 |
| C-O | [CH3] + N#Cc1ccc([O])nc1 | 75.8 |

## COc1ccc(CCC(Cl)C(C)=O)cc1

| bond | radicals formed | bond dissociation enthalpy (kcal/mol) |
| --- | --- | --- |
| C-H | COc1[c]cc(CCC(Cl)C(C)=O)cc1 + [H] | 112.6 |
| C-H | COc1c[c]c(CCC(Cl)C(C)=O)cc1 + [H] | 112.4 |
| C-C | COc1cc[c]cc1 + [CH2]CC(Cl)C(C)=O | 104.7 |
| C-O | C[O] + CC(=O)C(Cl)CCc1cc[c]cc1 | 101.8 |
| C-H | COc1ccc(C[CH]C(Cl)C(C)=O)cc1 + [H] | 98.1 |
| C-H | [CH2]Oc1ccc(CCC(Cl)C(C)=O)cc1 + [H] | 97.6 |
| C-H | [CH2]C(=O)C(Cl)CCc1ccc(OC)cc1 + [H] | 96.1 |
| C-H | COc1ccc([CH]CC(Cl)C(C)=O)cc1 + [H] | 89.1 |
| C-H | COc1ccc(CC[C](Cl)C(C)=O)cc1 + [H] | 87.2 |
| C-C | COc1ccc(CCC(Cl)[C]=O)cc1 + [CH3] | 85.4 |
| C-C | [CH2]Cc1ccc(OC)cc1 + CC(=O)[CH]Cl | 81.8 |
| C-C | COc1ccc(CC[CH]Cl)cc1 + C[C]=O | 79.9 |
| C-C | [CH2]c1ccc(OC)cc1 + [CH2]C(Cl)C(C)=O | 78.2 |
| C-Cl | COc1ccc(CC[CH]C(C)=O)cc1 + [Cl] | 75.7 |
| C-O | [CH3] + CC(=O)C(Cl)CCc1ccc([O])cc1 | 64.3 |

## O=S(=O)(NCF)c1cccc(O)c1

| bond | radicals formed | bond dissociation enthalpy (kcal/mol) |
| --- | --- | --- |
| C-H | O=S(=O)(NCF)c1[c]ccc(O)c1 + [H] | 115.5 |
| C-H | O=S(=O)(NCF)c1[c]c(O)ccc1 + [H] | 115.4 |
| C-H | O=S(=O)(NCF)c1cc[c]c(O)c1 + [H] | 114.2 |
| C-H | O=S(=O)(NCF)c1c[c]cc(O)c1 + [H] | 113.3 |
| C-O | O=S(=O)(NCF)c1c[c]ccc1 + [OH] | 112.1 |
| C-F | [CH2]NS(=O)(=O)c1cccc(O)c1 + [F] | 111.9 |
| N-H | O=S(=O)([N]CF)c1cccc(O)c1 + [H] | 105.3 |
| C-H | O=S(=O)(N[CH]F)c1cccc(O)c1 + [H] | 100.0 |
| C-N | [NH]S(=O)(=O)c1cccc(O)c1 + [CH2]F | 97.6 |
| O-H | [O]c1cccc(S(=O)(=O)NCF)c1 + [H] | 89.8 |
| C-S | O=[S](=O)NCF + Oc1c[c]ccc1 | 86.0 |
| N-S | O=[S](=O)c1cccc(O)c1 + [NH]CF | 73.9 |

## CC(=O)NC1CCCC(CN)N1

| bond | radicals formed | bond dissociation enthalpy (kcal/mol) |
| --- | --- | --- |
| C-H | CC(=O)NC1[CH]CCC(CN)N1 + [H] | 101.8 |
| C-H | CC(=O)NC1CC[CH]C(CN)N1 + [H] | 100.5 |
| N-H | CC(=O)NC1CCCC(C[NH])N1 + [H] | 99.7 |
| C-H | [CH2]C(=O)NC1CCCC(CN)N1 + [H] | 99.0 |
| C-H | CC(=O)NC1C[CH]CC(CN)N1 + [H] | 98.9 |
| C-N | C[C]=O + [NH]C1CCCC(CN)N1 | 97.0 |
| N-H | CC(=O)NC1CCCC(CN)[N]1 + [H] | 95.2 |
| C-H | CC(=O)NC1CCCC([CH]N)N1 + [H] | 93.7 |
| C-N | CC([NH])=O + NCC1CCC[CH]N1 | 91.8 |
| C-H | CC(=O)N[C]1CCCC(CN)N1 + [H] | 91.8 |
| C-H | CC(=O)NC1CCC[C](CN)N1 + [H] | 90.9 |
| C-C | [CH3] + NCC1CCCC(N[C]=O)N1 | 87.9 |
| C-N | [CH2]C1CCCC(NC(C)=O)N1 + [NH2] | 87.1 |
| C-C | CC(=O)NC1CCC[CH]N1 + [CH2]N | 78.2 |